Calculated acidities (gas phase, 298.15 K, ±0.5 kcal/mol)

**O=Cc1ccnc(C(=O)O)c1**

{"ion_formed": "O=Cc1ccnc(C(=O)[O-])c1", "atom": "O", "deprotonation_enthalpy_kcal_per_mol": 337.5}

**C=CC1CC(CN)C(=O)O1**

{"ion_formed": "C=CC1C[C-](CN)C(=O)O1", "atom": "C", "deprotonation_enthalpy_kcal_per_mol": 365.2}
{"ion_formed": "C=CC1CC(C[NH-])C(=O)O1", "atom": "N", "deprotonation_enthalpy_kcal_per_mol": 383.5}

**CCCC(=O)Oc1ccccc1**

{"ion_formed": "CC[CH-]C(=O)Oc1ccccc1", "atom": "C", "deprotonation_enthalpy_kcal_per_mol": 361.3}